Calculated proton affinities (gas phase, 298.15 K, ±2 kJ/mol):

**CC(=O)Oc1ccncc1C(C)C**

| ion formed | atom | proton affinity (kJ/mol) |
| --- | --- | --- |
| CC(=O)Oc1cc[nH+]cc1C(C)C | N | 961.2 |
| CC(=[OH+])Oc1ccncc1C(C)C | O | 818.1 |

**CC(=O)Oc1ccncc1C(F)(F)F**

| ion formed | atom | proton affinity (kJ/mol) |
| --- | --- | --- |
| CC(=O)Oc1cc[nH+]cc1C(F)(F)F | N | 912.7 |
| CC(=[OH+])Oc1ccncc1C(F)(F)F | O | 790.9 |

**CC(=O)Oc1ccncc1C(N)=O**

| ion formed | atom | proton affinity (kJ/mol) |
| --- | --- | --- |
| CC(=O)Oc1cc[nH+]cc1C(N)=O | N | 933.1 |
| CC(=O)Oc1ccncc1C(N)=[OH+] | O | 895.0 |